Conformers of NN1CC[C@@H](C(F)(F)F)C1, computed (isolated molecules, atoms numbered as in the SMILES, hydrogens last, machine-learned potential, ±0.004 eV):

conformer: shape | ΔE (eV)
1: H11-N1-N2-C3 -36°; C4-C5-C6-F7 55° | 0.000
2: H11-N1-N2-C3 35°; C4-C5-C6-F7 62° | 0.031
3: H11-N1-N2-C3 -91°; C4-C5-C6-F7 174° | 0.092
4: H11-N1-N2-C3 178°; C4-C5-C6-F7 174° | 0.099